Effects of one substituent, computed (isolated molecules, 298.15 K, ±0.5 kcal/mol)

Bond dissociation enthalpy

substituent,molecule,product,bond dissociation enthalpy (kcal/mol)
ethyl,CCc1cncc(NC(C)=O)c1,CCc1cn[c]c(NC(C)=O)c1 + [H],105.9
benzyl,CC(=O)Nc1cncc(Cc2ccccc2)c1,CC(=O)Nc1[c]ncc(Cc2ccccc2)c1 + [H],105.9
vinyl,C=Cc1cncc(NC(C)=O)c1,C=Cc1cn[c]c(NC(C)=O)c1 + [H],106.1
trifluoromethyl,CC(=O)Nc1cncc(C(F)(F)F)c1,CC(=O)Nc1[c]ncc(C(F)(F)F)c1 + [H],106.1
formyl,CC(=O)Nc1cncc(C=O)c1,CC(=O)Nc1[c]ncc(C=O)c1 + [H],106.2
cyano,CC(=O)Nc1cncc(C#N)c1,CC(=O)Nc1[c]ncc(C#N)c1 + [H],106.5
nitro,CC(=O)Nc1cncc([N+](=O)[O-])c1,CC(=O)Nc1[c]ncc([N+](=O)[O-])c1 + [H],106.7
fluoro,CC(=O)Nc1cncc(F)c1,CC(=O)Nc1[c]ncc(F)c1 + [H],107.0

substituent,molecule,product,bond dissociation enthalpy (kcal/mol)
4-cyanophenyl,N#Cc1ccc(CC(O)(C#N)c2cccs2)cc1,[CH2]c1ccc(C#N)cc1 + N#C[C](O)c1cccs1,58.7
4-fluorophenyl,N#CC(O)(Cc1ccc(F)cc1)c1cccs1,N#C[C](O)c1cccs1 + [CH2]c1ccc(F)cc1,59.8
dimethylamino,CN(C)CC(O)(C#N)c1cccs1,[CH2]N(C)C + N#C[C](O)c1cccs1,64.0
chloro,N#CC(O)(CCl)c1cccs1,N#C[C](O)c1cccs1 + [CH2]Cl,67.4
cyclobutyl,N#CC(O)(CC1CCC1)c1cccs1,N#C[C](O)c1cccs1 + [CH2]C1CCC1,70.7
H,CC(O)(C#N)c1cccs1,[CH3] + N#C[C](O)c1cccs1,70.8

Deprotonation enthalpy

substituent,molecule,product,deprotonation enthalpy (kcal/mol)
nitro,N=C(N)C[N+](=O)[O-],N=C(N)[CH-][N+](=O)[O-],334.8
formyl,N=C(N)CC=O,N=C(N)[CH-]C=O,340.1
acetyl,CC(=O)CC(=N)N,CC(=O)[CH-]C(=N)N,345.8
carboxy,N=C(N)CC(=O)O,N=C(N)[CH-]C(=O)O,345.9
methylsulfonyl,CS(=O)(=O)CC(=N)N,CS(=O)(=O)[CH-]C(=N)N,346.5
cyano,N#CCC(=N)N,N#C[CH-]C(=N)N,346.6
methoxycarbonyl,COC(=O)CC(=N)N,COC(=O)[CH-]C(=N)N,350.4
methylsulfinyl,CS(=O)CC(=N)N,CS(=O)[CH-]C(=N)N,356.0